Computed reaction enthalpies from bond strengths (gas phase, 298.15 K, bond dissociation enthalpies in kcal/mol, ±0.6 kcal/mol):

CC(=O)Nc1ccc2ccc(C3CC3)cc2n1 + [H][H] -> Nc1ccc2ccc(C3CC3)cc2n1 + CC=O: ΔH 6.8 kcal/mol
  broken: N-C in CC(=O)Nc1ccc2ccc(C3CC3)cc2n1 87.1, H-H in [H][H] 104.1
  formed: N-H in Nc1ccc2ccc(C3CC3)cc2n1 95.3, C-H in CC=O 89.1